Distorted molecules, computed forces (hartree/bohr, ±0.00018) and positions (bohr). Atoms in the order of the SMILES, hydrogens last

## C#CC/C=C\N(C)Cc1ccc(C#N)cc1

Energy above the relaxed shape: 0.0060 hartree

C1: force (0.0002, 0.0003, 0.0001); at (-7.146, -1.396, -2.108)
C2: force (-0.0002, -0.0005, -0.0002); at (-5.849, 0.466, -1.894)
C3: force (0.0002, -0.0002, 0.0009); at (-4.240, 2.709, -1.680)
C4: force (0.0015, 0.0011, -0.0033); at (-2.824, 3.310, -4.070)
C5: force (0.0207, 0.0149, -0.0394); at (-0.360, 2.868, -4.445)
N6: force (0.0001, 0.0014, -0.0028); at (1.275, 1.665, -2.743)
C7: force (0.0006, 0.0003, 0.0007); at (3.932, 1.860, -3.390)
C8: force (-0.0001, -0.0004, 0.0000); at (0.584, -0.858, -1.907)
C9: force (-0.0003, 0.0006, -0.0007); at (1.134, -1.334, 0.855)
C10: force (0.0002, 0.0001, 0.0005); at (1.611, 0.638, 2.528)
C11: force (-0.0002, 0.0001, -0.0004); at (2.022, 0.159, 5.077)
C12: force (0.0000, -0.0001, -0.0003); at (1.952, -2.318, 5.972)
C13: force (0.0000, 0.0000, 0.0001); at (2.365, -2.824, 8.601)
N14: force (0.0001, 0.0000, 0.0002); at (2.696, -3.236, 10.725)
C15: force (-0.0001, 0.0001, -0.0001); at (1.484, -4.312, 4.305)
C16: force (-0.0001, -0.0009, 0.0004); at (1.087, -3.807, 1.767)
H17: force (0.0001, 0.0000, 0.0000); at (-8.308, -3.021, -2.288)
H18: force (0.0000, 0.0001, -0.0001); at (-5.429, 4.316, -1.176)
H19: force (-0.0001, 0.0002, 0.0001); at (-2.911, 2.438, -0.126)
H20: force (0.0000, -0.0002, 0.0003); at (-3.870, 4.189, -5.587)
H21: force (-0.0225, -0.0171, 0.0442); at (0.598, 3.591, -6.357)
H22: force (0.0000, 0.0001, 0.0000); at (5.068, 1.189, -1.810)
H23: force (-0.0003, 0.0000, -0.0002); at (4.415, 0.733, -5.063)
H24: force (-0.0001, -0.0001, 0.0000); at (4.424, 3.823, -3.744)
H25: force (0.0002, -0.0001, -0.0001); at (1.579, -2.286, -3.039)
H26: force (-0.0001, 0.0000, -0.0001); at (-1.425, -1.155, -2.242)
H27: force (0.0000, 0.0000, 0.0001); at (1.664, 2.550, 1.813)
H28: force (0.0000, 0.0001, 0.0001); at (2.393, 1.690, 6.374)
H29: force (0.0000, 0.0001, -0.0001); at (1.439, -6.228, 5.009)
H30: force (0.0001, 0.0001, 0.0000); at (0.727, -5.354, 0.477)

## C=C(CO/C=C/S(C)(=O)=O)C1CCC1

Energy above the relaxed shape: 0.3024 hartree

C1: force (-0.0097, -0.0273, -0.0351); at (-5.990, -0.744, 0.988)
C2: force (0.0639, -0.0452, -0.0568); at (-3.651, 0.010, 1.268)
C3: force (0.0132, 0.1836, 0.1620); at (-1.707, -1.159, -1.032)
O4: force (-0.0978, -0.0405, 0.0929); at (-0.493, 1.621, -1.753)
C5: force (0.1185, -0.0993, -0.1402); at (1.105, 1.619, -3.371)
C6: force (-0.0835, 0.0231, 0.0463); at (2.183, -0.679, -4.613)
S7: force (0.1810, 0.3765, 0.3847); at (3.991, -0.490, -7.248)
C8: force (-0.1160, -0.0873, 0.0242); at (7.095, -1.324, -5.671)
O9: force (-0.0475, -0.0968, -0.0142); at (4.698, 2.469, -7.416)
O10: force (-0.0847, -0.2497, -0.3261); at (3.604, -1.917, -9.089)
C11: force (0.0091, -0.0227, -0.0165); at (-2.466, 1.351, 3.420)
C12: force (0.0613, 0.0074, 0.0382); at (-3.990, 1.291, 5.786)
C13: force (-0.1143, -0.2118, 0.0082); at (-1.194, 1.361, 7.291)
C14: force (0.0482, -0.0636, -0.0790); at (-0.225, 0.231, 4.984)
H15: force (-0.0305, 0.0132, 0.0319); at (-7.321, -0.633, 2.396)
H16: force (0.0115, 0.0108, 0.0108); at (-6.675, -1.840, -0.667)
H17: force (0.0455, -0.0366, 0.0161); at (-0.289, -2.070, -0.137)
H18: force (-0.0767, -0.0549, -0.1275); at (-2.666, -1.713, -2.401)
H19: force (0.0043, 0.0259, 0.0004); at (1.874, 3.290, -4.147)
H20: force (0.0206, 0.0327, -0.0150); at (1.293, -2.599, -4.066)
H21: force (0.0031, 0.0319, 0.0324); at (7.706, -0.369, -4.101)
H22: force (0.0798, 0.0047, -0.0866); at (8.161, -1.264, -7.147)
H23: force (0.0132, 0.0291, -0.0043); at (6.729, -3.421, -5.173)
H24: force (-0.0033, 0.0228, 0.0009); at (-1.815, 3.127, 2.736)
H25: force (-0.0431, 0.0482, 0.0063); at (-4.864, 2.867, 6.428)
H26: force (0.0000, -0.0123, 0.0061); at (-5.093, -0.380, 6.019)
H27: force (0.0032, 0.0248, -0.0308); at (-1.179, 0.027, 9.054)
H28: force (0.0584, 0.1715, 0.0437); at (-0.559, 2.894, 7.782)
H29: force (-0.0297, 0.0001, 0.0159); at (1.788, 0.596, 4.214)
H30: force (0.0019, 0.0418, 0.0111); at (-0.412, -1.991, 4.860)

## CC#C/C=C(/C)CC

Energy above the relaxed shape: 0.0101 hartree

C1: force (-0.0002, 0.0008, -0.0011); at (6.699, 2.695, 1.141)
C2: force (0.0004, 0.0008, -0.0001); at (4.585, 0.928, 1.025)
C3: force (-0.0120, -0.0236, 0.0064); at (2.829, -0.531, 0.925)
C4: force (-0.0259, 0.1071, -0.0668); at (0.811, -2.430, 0.938)
C5: force (0.0270, -0.0208, 0.0233); at (-1.403, -1.895, -0.369)
C6: force (-0.0024, 0.0001, -0.0011); at (-3.459, -3.838, -0.327)
C7: force (0.0049, -0.0010, 0.0024); at (-1.935, 0.503, -1.788)
C8: force (-0.0003, -0.0001, 0.0008); at (-3.658, 2.282, -0.301)
H9: force (-0.0003, 0.0000, 0.0000); at (8.464, 1.696, 1.483)
H10: force (0.0001, 0.0000, 0.0004); at (6.883, 3.730, -0.629)
H11: force (0.0000, 0.0001, 0.0001); at (6.432, 4.061, 2.656)
H12: force (0.0092, -0.0623, 0.0362); at (1.057, -4.042, 1.880)
H13: force (-0.0005, -0.0003, -0.0003); at (-3.890, -4.471, -2.242)
H14: force (-0.0003, 0.0002, -0.0002); at (-2.928, -5.475, 0.798)
H15: force (-0.0004, -0.0003, -0.0001); at (-5.201, -3.055, 0.453)
H16: force (0.0001, -0.0008, 0.0004); at (-2.828, 0.031, -3.589)
H17: force (0.0003, 0.0002, -0.0001); at (-0.162, 1.461, -2.206)
H18: force (0.0001, -0.0001, -0.0002); at (-4.050, 3.990, -1.380)
H19: force (0.0000, 0.0000, 0.0000); at (-5.459, 1.390, 0.143)
H20: force (0.0001, 0.0000, -0.0001); at (-2.763, 2.828, 1.470)